Calculated forces (±9 kJ/mol/nm), one bond to hydrogen stretched or pressed. Atoms in the order of the SMILES, hydrogens last

| molecule | bond | relaxed length (nm) | length (nm) | force on H, away from its neighbour (kJ/mol/nm) | energy above the relaxed shape (kJ/mol) |
| --- | --- | --- | --- | --- | --- |
| COP(=O)(OC)[C@H]1CCC[C@H]1S | C6–H17 | 0.1084 | 0.0998 | 3642 | 14.4 |
| CP(C)c1cccc(-c2ccco2)c1 | C7–H23 | 0.1080 | 0.1405 | -4672 | 102.1 |